Conformers of CC(C)[C@@H]1CC1=O, computed (gas phase, atoms numbered as in the SMILES, hydrogens last, ±0.004 eV)

conformer: shape | ΔE (eV)
1: C1-C2-C4-C5 -82° | 0.000
2: C1-C2-C4-C5 -76° | 0.037
3: C1-C2-C4-C5 35° | 0.040